Reaction enthalpies from bond strengths, calculated (isolated molecules, 298.15 K, bond dissociation enthalpies in kcal/mol, machine-learned potential, ±0.5 kcal/mol)

CC(=O)CCC(C)CO + N (ammonia) → CC(N)CO + CCC(C)=O (2-butanone): ΔH 7.4 kcal/mol
  broken: C-C in CC(=O)CCC(C)CO 90.6, N-H in N (ammonia) 107.2
  formed: C-N in CC(N)CO 88.7, C-H in CCC(C)=O (2-butanone) 101.7